Bond strengths (computed, isolated molecules, 298.15 K, some bonds left out, from a machine-learned potential, ±0.018 eV):

C1CNCNC1:

bond: radicals formed | bond dissociation enthalpy (eV)
- C-H: [CH]1CNCNC1 + [H] | 4.346
- N-H: C1C[N]CNC1 + [H] | 4.152
- C-H: [CH]1CCNCN1 + [H] | 3.989
- C-H: [CH]1NCCCN1 + [H] | 3.931

C1CNCOC1:

- C-H: [CH]1CNCOC1 + [H] | 4.377
- N-H: C1C[N]COC1 + [H] | 4.280
- C-H: [CH]1CCNCO1 + [H] | 4.155
- C-H: [CH]1CCOCN1 + [H] | 4.124
- C-H: [CH]1NCCCO1 + [H] | 4.106

C1CNCSC1:

- C-H: [CH]1CNCSC1 + [H] | 4.280
- N-H: C1C[N]CSC1 + [H] | 4.145
- C-H: [CH]1CCSCN1 + [H] | 4.099
- C-H: [CH]1CCNCS1 + [H] | 4.048
- C-H: [CH]1NCCCS1 + [H] | 3.923

C1CNc2nnoc2C1:

- C-H: [CH]1CNc2nnoc2C1 + [H] | 4.358
- C-H: [CH]1CCc2onnc2N1 + [H] | 3.992
- C-H: [CH]1CCNc2nnoc21 + [H] | 3.592